## Conformers, computed (isolated molecules, atoms numbered as in the SMILES, hydrogens last, ±0.4 kJ/mol)

### CO[C@@H]1CCCN[C@@H]1B(O)O

| conformer | shape | ΔE (kJ/mol) |
| --- | --- | --- |
| 1 | C1-O2-C3-C4 -73°; N7-C8-B9-O10 27°; C8-B9-O10-H24 176°; C8-B9-O11-H25 2°; O2 on C3 equatorial; B9 on C8 axial; hydrogen bond O11-H···O2 1.88 Å | 0.00 |
| 2 | C1-O2-C3-C4 -161°; N7-C8-B9-O10 -152°; C8-B9-O10-H24 4°; C8-B9-O11-H25 177°; O2 on C3 equatorial; B9 on C8 axial; hydrogen bond O10-H···O2 1.90 Å | 0.10 |
| 3 | C1-O2-C3-C4 -66°; N7-C8-B9-O10 22°; C8-B9-O10-H24 -2°; C8-B9-O11-H25 8°; O2 on C3 axial; B9 on C8 equatorial; hydrogen bond O10-H···N7 2.19 Å | 8.20 |
| 4 | C1-O2-C3-C4 -71°; N7-C8-B9-O10 108°; C8-B9-O10-H24 -179°; C8-B9-O11-H25 178°; O2 on C3 equatorial; B9 on C8 axial | 39.78 |
| 5 | C1-O2-C3-C4 -146°; N7-C8-B9-O10 143°; C8-B9-O10-H24 -2°; C8-B9-O11-H25 -6° | 42.26 |

### CO[C@@H]1CCCN[C@@H]1C(=O)Oc1cccc2cnnnc12

| conformer | shape | ΔE (kJ/mol) |
| --- | --- | --- |
| 1 | C1-O2-C3-C4 -164°; N7-C8-C9-O10 -47°; C8-C9-O11-C12 -170°; C9-O11-C12-C13 -113°; O2 on C3 equatorial; C9 on C8 axial | 0.00 |
| 2 | C1-O2-C3-C4 -166°; N7-C8-C9-O10 116°; C8-C9-O11-C12 162°; C9-O11-C12-C13 114°; O2 on C3 equatorial; C9 on C8 axial | 2.11 |
| 3 | C1-O2-C3-C4 -78°; N7-C8-C9-O10 9°; C8-C9-O11-C12 173°; C9-O11-C12-C13 54°; O2 on C3 axial; C9 on C8 equatorial | 5.41 |
| 4 | C1-O2-C3-C4 -68°; N7-C8-C9-O10 102°; C8-C9-O11-C12 163°; C9-O11-C12-C13 114°; O2 on C3 equatorial; C9 on C8 axial | 5.48 |
| 5 | C1-O2-C3-C4 -85°; N7-C8-C9-O10 -169°; C8-C9-O11-C12 169°; C9-O11-C12-C13 111°; O2 on C3 axial; C9 on C8 equatorial | 6.22 |

### CO[C@@H]1CCCN[C@H]2C[C@@]21S(C)(=O)=O

| conformer | shape | ΔE (kJ/mol) |
| --- | --- | --- |
| 1 | C1-O2-C3-C4 -162°; C9-C10-S11-C12 -70°; hydrogen bond N7-H···O14 2.22 Å | 0.00 |
| 2 | C1-O2-C3-C4 -154°; C9-C10-S11-C12 -73° | 3.17 |
| 3 | C1-O2-C3-C4 -75°; C9-C10-S11-C12 -72° | 5.06 |
| 4 | C1-O2-C3-C4 -161°; C9-C10-S11-C12 48° | 14.02 |
| 5 | C1-O2-C3-C4 -78°; C9-C10-S11-C12 -77° | 16.66 |